# Reaction enthalpies from bond strengths (calculated, isolated molecules, 298.15 K, bond dissociation enthalpies in kcal/mol, ±0.4 kcal/mol)

FC(F)CO[SiH3] + hydrogen fluoride (F) -> fluorine (FF) + FCCO[SiH3]; broken F-C in FC(F)CO[SiH3] 120.8, F-H in hydrogen fluoride (F) 136.3; formed F-F in fluorine (FF) 38.3, C-H in FCCO[SiH3] 100.5; ΔH 257.1 - 138.8 = 118.3 kcal/mol